# Calculated proton affinities of CC(=O)ON1CCC(O)CC1 (gas phase, 298.15 K, ±0.5 kcal/mol)

ion formed,atom,proton affinity (kcal/mol)
CC(=O)O[NH+]1CCC(O)CC1,N,226.5
CC(=O)[OH+]N1CCC(O)CC1,O,186.8